Effects of one substituent (computed, isolated molecules, 298.15 K, ±2 kJ/mol):

**Bond dissociation enthalpy**

substituent,molecule,product,bond dissociation enthalpy (kJ/mol)
acetyl,COCCc1cccc(C(C)=O)c1,COCCc1[c]c(C(C)=O)ccc1 + [H],468
methoxycarbonyl,COCCc1cccc(C(=O)OC)c1,COCCc1[c]c(C(=O)OC)ccc1 + [H],475
carboxy,COCCc1cccc(C(=O)O)c1,COCCc1[c]c(C(=O)O)ccc1 + [H],475
bromo,COCCc1cccc(Br)c1,COCCc1[c]c(Br)ccc1 + [H],476
trifluoromethyl,COCCc1cccc(C(F)(F)F)c1,COCCc1[c]c(C(F)(F)F)ccc1 + [H],476

**Deprotonation enthalpy**

substituent,molecule,product,deprotonation enthalpy (kJ/mol)
carboxy,O=CCNC(=O)NCC(=O)O,O=CCNC(=O)[N-]CC(=O)O,1406
carbamoyl,NC(=O)CNC(=O)NCC=O,NC(=O)C[N-]C(=O)NCC=O,1434
ethynyl,C#CCNC(=O)NCC=O,C#CC[N-]C(=O)NCC=O,1458
methoxycarbonyl,COC(=O)CNC(=O)NCC=O,COC(=O)C[N-]C(=O)NCC=O,1461
dimethylamino,CN(C)CNC(=O)NCC=O,CN(C)C[N-]C(=O)NCC=O,1476

**Proton affinity**

substituent,molecule,product,proton affinity (kJ/mol)
formyl,O=Cc1ccncc1[N+](=O)[O-],O=Cc1cc[nH+]cc1[N+](=O)[O-],855
mercapto,O=[N+]([O-])c1cnccc1S,O=[N+]([O-])c1c[nH+]ccc1S,893
tert-butyl,CC(C)(C)c1ccncc1[N+](=O)[O-],CC(C)(C)c1cc[nH+]cc1[N+](=O)[O-],902
phenyl,O=[N+]([O-])c1cnccc1-c1ccccc1,O=[N+]([O-])c1c[nH+]ccc1-c1ccccc1,903
methoxy,COc1ccncc1[N+](=O)[O-],COc1cc[nH+]cc1[N+](=O)[O-],908